**Electron affinities of radicals, computed (isolated molecules, 298.15 K, ±0.02 eV)**

{"radical": "COC(=O)C1C[C](N)C(=O)O1", "anion": "COC(=O)C1C[C-](N)C(=O)O1", "electron_affinity_ev": 1.391}
{"radical": "COC(=O)C1CC(C[NH])C(=O)O1", "anion": "COC(=O)C1CC(C[NH-])C(=O)O1", "electron_affinity_ev": 1.431}
{"radical": "COC(=O)C1CC(C[NH])OC1=O", "anion": "COC(=O)C1CC(C[NH-])OC1=O", "electron_affinity_ev": 1.469}
{"radical": "COC(=O)C1CC([NH])C(=O)O1", "anion": "COC(=O)C1CC([NH-])C(=O)O1", "electron_affinity_ev": 1.678}
{"radical": "COC(=O)[C]1CC(Cc2ccccc2)C(=O)O1", "anion": "COC(=O)[C-]1CC(Cc2ccccc2)C(=O)O1", "electron_affinity_ev": 1.724}
{"radical": "COC(=O)[C]1CC(CN)C(=O)O1", "anion": "COC(=O)[C-]1CC(CN)C(=O)O1", "electron_affinity_ev": 1.726}
{"radical": "COC(=O)[C]1CC(N)C(=O)O1", "anion": "COC(=O)[C-]1CC(N)C(=O)O1", "electron_affinity_ev": 1.817}
{"radical": "COC(=O)C1C[C](Cc2ccccc2)C(=O)O1", "anion": "COC(=O)C1C[C-](Cc2ccccc2)C(=O)O1", "electron_affinity_ev": 1.998}
{"radical": "COC(=O)C1C[C](CN)C(=O)O1", "anion": "COC(=O)C1C[C-](CN)C(=O)O1", "electron_affinity_ev": 2.016}
{"radical": "[CH2]C(=O)NC1CC(C(=O)OC)C(=O)O1", "anion": "[CH2-]C(=O)NC1CC(C(=O)OC)C(=O)O1", "electron_affinity_ev": 2.119}
{"radical": "COC(=O)[C]1CC(CN)OC1=O", "anion": "COC(=O)[C-]1CC(CN)OC1=O", "electron_affinity_ev": 2.756}
{"radical": "COC(=O)[C]1CC(F)OC1=O", "anion": "COC(=O)[C-]1CC(F)OC1=O", "electron_affinity_ev": 3.028}
{"radical": "COC(=O)[C]1CC(NC(C)=O)OC1=O", "anion": "COC(=O)[C-]1CC(NC(C)=O)OC1=O", "electron_affinity_ev": 3.039}
{"radical": "COC(=O)C1CC([N]C(C)=O)OC1=O", "anion": "COC(=O)C1CC([N-]C(C)=O)OC1=O", "electron_affinity_ev": 3.482}